Conformers, calculated (isolated molecules, atoms numbered as in the SMILES, hydrogens last, ±0.1 kcal/mol)

O=P(O)(O)O/C=C/C(F)F

conformer: shape | relative energy (kcal/mol)
1: O1-P2-O3-H11 -27°; O1-P2-O4-H12 -38°; O1-P2-O5-C6 -33°; P2-O5-C6-C7 -164°; C6-C7-C8-F9 -122° | 0.00
2: O1-P2-O3-H11 23°; O1-P2-O4-H12 20°; O1-P2-O5-C6 55°; P2-O5-C6-C7 -23°; C6-C7-C8-F9 -120° | 0.79
3: O1-P2-O3-H11 -35°; O1-P2-O4-H12 -29°; O1-P2-O5-C6 179°; P2-O5-C6-C7 -174°; C6-C7-C8-F9 -120° | 1.41
4: O1-P2-O3-H11 -26°; O1-P2-O4-H12 29°; O1-P2-O5-C6 180°; P2-O5-C6-C7 180°; C6-C7-C8-F9 122° | 1.46

O=P(O)(O)O/C=C\C(F)F

1: O1-P2-O3-H11 28°; O1-P2-O4-H12 34°; O1-P2-O5-C6 35°; P2-O5-C6-C7 161°; C6-C7-C8-F9 -125° | 0.00
2: O1-P2-O3-H11 -19°; O1-P2-O4-H12 145°; O1-P2-O5-C6 -52°; P2-O5-C6-C7 -122°; C6-C7-C8-F9 -174° | 0.59
3: O1-P2-O3-H11 -179°; O1-P2-O4-H12 38°; O1-P2-O5-C6 31°; P2-O5-C6-C7 167°; C6-C7-C8-F9 -114° | 1.10

Cc1ccc([P@H]CBr)cc1

1: C4-C5-P6-C7 -105°; C5-P6-C7-Br8 -169° | 0.00
2: C4-C5-P6-C7 -104°; C5-P6-C7-Br8 75° | 0.17

CCc1nnc(NC(=O)[C@H]2C[C@H]2S(C)(=O)=O)nc1B(O)O/C=N/O

1: C1-C2-C3-N4 62°; N5-C6-N7-C8 168°; C6-N7-C8-O9 -154°; N7-C8-C10-C11 -177°; C11-C12-S13-C14 25°; hydrogen bond O20-H···O16 1.89 Å | 0.00
2: C1-C2-C3-N4 -102°; N5-C6-N7-C8 -33°; C6-N7-C8-O9 -174°; N7-C8-C10-C11 -146°; C11-C12-S13-C14 -83° | 0.94
3: C1-C2-C3-N4 12°; N5-C6-N7-C8 -12°; C6-N7-C8-O9 12°; N7-C8-C10-C11 36°; C11-C12-S13-C14 148°; hydrogen bond O20-H···N23 1.91 Å | 2.31
4: C1-C2-C3-N4 -11°; N5-C6-N7-C8 21°; C6-N7-C8-O9 -164°; N7-C8-C10-C11 46°; C11-C12-S13-C14 151° | 2.99